Computed reaction thermochemistry (isolated molecules, 298.15 K, ±0.03 eV):

| reaction | type | reaction enthalpy (eV) | Gibbs energy of reaction (eV) |
| --- | --- | --- | --- |
| COC(=O)C=CC=NS(C)(=O)=O + O -> COC(=O)CC(O)C=NS(C)(=O)=O | addition of water to the C=C bond | -0.445 | 0.079 |
| COC(=O)C=CC=NS(C)(=O)=O + BrBr -> COC(=O)C(Br)C(Br)C=NS(C)(=O)=O | addition of bromine to the C=C bond | -0.884 | -0.361 |
| COC(=O)C=CC=NS(C)(=O)=O + C=CC=C -> COC(=O)C1CC=CCC1C=NS(C)(=O)=O | Diels-Alder reaction with 1,3-butadiene | -1.693 | -1.037 |